Computed reaction energies (gas phase, 298.15 K, ±0.6 kcal/mol):

reaction                                                  type                             heat of reaction (kcal/mol)  ΔG (kcal/mol)  log10 K
CC(=O)OCCC(C)F + C (methane) ⇌ CC (ethane) + CC(F)CCOC=O  exchange of groups with methane  9.9                          9.7            -7.1